# Electron affinities of radicals, computed (gas phase, 298.15 K, machine-learned potential, ±0.5 kcal/mol)

radical: anion; electron affinity (kcal/mol)
CCCOc1cccc([S])c1: CCCOc1cccc([S-])c1; 54.6
COc1cc(CCC=N[O])c(CO)cn1: COc1cc(CCC=N[O-])c(CO)cn1; 50.2
COc1cc(CCC=NO)c(C[O])cn1: COc1cc(CCC=NO)c(C[O-])cn1; 58.4
[CH2]C(=O)N1CCC(C)C1: [CH2-]C(=O)N1CCC(C)C1; 34.2
CN(C)C[N]CC#N: CN(C)C[N-]CC#N; 40.8
CN(C)CN[CH]C#N: CN(C)CN[CH-]C#N; 25.2
CC(C)c1ccc2cccc([O])c2c1: CC(C)c1ccc2cccc([O-])c2c1; 52.2